Reaction enthalpies from bond strengths (calculated, gas phase, 298.15 K, bond dissociation enthalpies in kJ/mol, ±2 kJ/mol):

OB(O)COC(=S)CBr + ClCl → OB(O)COC(=S)C(Cl)Br + Cl
Broken: C-H in OB(O)COC(=S)CBr 370.1, Cl-Cl in ClCl 242.0
Formed: C-Cl in OB(O)COC(=S)C(Cl)Br 278.9, H-Cl in Cl 431.1
ΔH = 612.1 - 710.0 = -97.9 kJ/mol